Computed isomers of C7H10N2O (isolated molecules, 298.15 K, ±0.2 kcal/mol)

isomer: relative enthalpy (kcal/mol)
- C#CC[C@H]1C[N@]1NC(C)=O: 0.0
- C#CC[C@H]1C[N@@]1NC(C)=O: 1.7